**Conformers of NC[C@@H]1C=C[C@H](S)C=C1, calculated (isolated molecules, atoms numbered as in the SMILES, hydrogens last, machine-learned potential, ±0.1 kcal/mol)**

conformer	shape	ΔE (kcal/mol)
1	H10-N1-C2-C3 -58°; N1-C2-C3-C4 62°; C5-C6-S7-H18 -63°	0.00
2	H10-N1-C2-C3 172°; N1-C2-C3-C4 58°; C5-C6-S7-H18 -70°	0.23
3	H10-N1-C2-C3 -55°; N1-C2-C3-C4 62°; C5-C6-S7-H18 71°	0.94
4	H10-N1-C2-C3 167°; N1-C2-C3-C4 -175°; C5-C6-S7-H18 -62°	1.24
5	H10-N1-C2-C3 73°; N1-C2-C3-C4 -172°; C5-C6-S7-H18 -64°	1.38